Bonds broken and formed (computed, gas phase, 298.15 K, bond dissociation enthalpies in kJ/mol, machine-learned potential, ±1.9 kJ/mol)

CCC(Br)CCO + hydrogen bromide, Br → CCC(Br)C(Br)CO + hydrogen, [H][H]
Broken: C-H in CCC(Br)CCO 404.4, Br-H in hydrogen bromide, Br 364.7
Formed: C-Br in CCC(Br)C(Br)CO 283.8, H-H in hydrogen, [H][H] 435.4
ΔH = 769.1 - 719.2 = 49.9 kJ/mol